Isomers (calculated, isolated molecules, 298.15 K)

C9H12BN3O7S (±0.013 eV)

isomer	enthalpy above the lowest of these (eV)
COC(=O)COC(=O)[C@H](/C=N/O)Cc1nnsc1B(O)O	0.000
COC(=O)COC(=O)[C@H](/C=N\O)Cc1nnsc1B(O)O	0.163

C7H11F3N2O3 (±0.011 eV)

isomer	enthalpy above the lowest of these (eV)
CO/C(COC(F)(F)F)=N/CNC(C)=O	0.000
CO/C(COC(F)(F)F)=N\CNC(C)=O	0.234

C14H26ClNO3S2Si (±0.014 eV)

isomer	enthalpy above the lowest of these (eV)
CC(=O)[C@H]1CN[C@]2(C[Si](C)(C)[C@H](Cl)S(C)(=O)=O)C[C@@H](S)[C@H]2C1	0.556
CC(=O)[C@H]1CN[C@]2(C[Si](C)(C)[C@H](Cl)S(C)(=O)=O)C[C@@H](S)[C@@H]2C1	0.000
CC(=O)[C@H]1CN[C@]2(C[Si](C)(C)[C@@H](Cl)S(C)(=O)=O)C[C@H](S)[C@H]2C1	0.463
CC(=O)[C@H]1CN[C@@]2(C[Si](C)(C)[C@H](Cl)S(C)(=O)=O)C[C@@H](S)[C@H]2C1	0.062

C8H12N2O2S (±0.02 eV)

isomer	enthalpy above the lowest of these (eV)
CC(C)c1cnc(S(C)(=O)=O)nc1	0.262
CC(C)c1nccc(S(C)(=O)=O)n1	0.000

C7H15N (±0.008 eV)

isomer	enthalpy above the lowest of these (eV)
CC[C@H]1CC[C@@H](N)C1	0.000
CC[C@H]1CC[C@H](N)C1	0.000

C9H14F3N3O4 (±0.013 eV)

isomer	enthalpy above the lowest of these (eV)
CN(C(N)=O)[C@H]1[C@@H](CO)CC[C@]1([N+](=O)[O-])C(F)(F)F	0.287
CN(C(N)=O)[C@H]1[C@H](CO)CC[C@]1([N+](=O)[O-])C(F)(F)F	0.000
CN(C(N)=O)[C@H]1[C@@H](CO)CC[C@@]1([N+](=O)[O-])C(F)(F)F	0.264
CN(C(N)=O)[C@H]1[C@H](CO)CC[C@@]1([N+](=O)[O-])C(F)(F)F	0.168

C6H13PS (±0.008 eV)

isomer	enthalpy above the lowest of these (eV)
CP(C)[C@H]1C[C@@]1(C)S	0.032
CP(C)[C@H]1C[C@]1(C)S	0.000

C6H6F4O3 (±0.02 eV)

isomer	enthalpy above the lowest of these (eV)
C=C[C@H](F)OC(=O)COC(F)(F)F	0.159
O=C(/C=C(\O)CF)COC(F)(F)F	0.000
O=C(CCF)C(=O)COC(F)(F)F	0.293
O=C(/C=C\CF)OCOC(F)(F)F	0.120